Bonds broken and formed (computed, gas phase, 298.15 K, bond dissociation enthalpies in kcal/mol, ±0.5 kcal/mol):

C=CCOCCN + Br → C=CCOCBr + CN
Broken: C-C in C=CCOCCN 80.4, Br-H in Br 87.2
Formed: C-Br in C=CCOCBr 69.9, C-H in CN 92.7
ΔH = 167.6 - 162.6 = 5.0 kcal/mol

C=CCOCCO + O → C=CCOCC(O)O + [H][H]
Broken: C-H in C=CCOCCO 94.9, O-H in O 118.6
Formed: C-O in C=CCOCC(O)O 98.5, H-H in [H][H] 104.1
ΔH = 213.5 - 202.6 = 10.9 kcal/mol

C=CCOCCl + C → C=CC + COCCl
Broken: C-C in C=CCOCCl 99.0, C-H in C 104.7
Formed: C-C in C=CC 101.1, C-H in COCCl 98.3
ΔH = 203.7 - 199.4 = 4.3 kcal/mol

C=CCOC[N+](=O)[O-] + [H][H] → C[N+](=O)[O-] + C=CCO
Broken: C-O in C=CCOC[N+](=O)[O-] 87.4, H-H in [H][H] 104.1
Formed: C-H in C[N+](=O)[O-] 101.0, O-H in C=CCO 105.6
ΔH = 191.5 - 206.6 = -15.1 kcal/mol

C=CCOCc1ccccc1 + CCl → Cc1ccccc1 + C=CCOCCl
Broken: C-C in C=CCOCc1ccccc1 99.3, C-Cl in CCl 83.6
Formed: C-C in Cc1ccccc1 103.0, C-Cl in C=CCOCCl 83.9
ΔH = 182.9 - 186.9 = -4.0 kcal/mol

CC#CCOCC(C)=O + O → CC(=O)O + CC#CCOC
Broken: C-C in CC#CCOCC(C)=O 79.7, O-H in O 118.6
Formed: C-O in CC(=O)O 109.3, C-H in CC#CCOC 96.7
ΔH = 198.3 - 206.0 = -7.7 kcal/mol